**Computed electron affinities of radicals (isolated molecules, 298.15 K, from a machine-learned potential, ±2 kJ/mol)**

radical: anion, electron affinity (kJ/mol)
C=CC1=CC(=O)[N]C(=O)N1: C=Cc1cc(=O)[n-]c(=O)[nH]1, 379.3
C=CC1=CC(=O)NC(=O)[N]1: C=Cc1cc(=O)[nH]c(=O)[n-]1, 340.7